Calculated electron affinities of radicals (isolated molecules, 298.15 K, ±0.6 kcal/mol)

radical	anion	electron affinity (kcal/mol)
[O]N=Cc1ccnnn1	[O-]N=Cc1ccnnn1	61.2
C#Cc1nnncc1C(=O)[CH]C=C	C#Cc1nnncc1C(=O)[CH-]C=C	64.7
[C]#Cc1nnncc1C(=O)CC=C	[C-]#Cc1nnncc1C(=O)CC=C	102.3